Geometry (computed, isolated molecules, Å, at the energy minimum)

15
C5H7BrO2
C 2.7127 0.4743 1.1387
C -2.7374 -0.4681 -1.3483
H 2.5022 1.3953 1.6754
H 3.1803 0.7142 0.1879
Br -3.1199 -2.2788 -0.9852
H -3.4700 0.0007 -1.9838
O 1.5043 -0.2647 0.9247
H 3.3495 -0.1759 1.7266
C -1.6710 0.1521 -0.8578
C 0.5829 0.3762 0.1921
H -1.0539 -0.6682 1.0239
H -0.3422 -1.4556 -0.3496
O 0.7379 1.4834 -0.2550
C -0.6473 -0.4784 0.0272
H -1.5279 1.1935 -1.1165
SMILES: COC(=O)C/C=C\Br

16
C6H7NO2
C -3.1385 -0.9386 0.0685
H -2.3893 -2.7638 -0.7693
H -0.4626 0.7107 -1.5104
C -0.9132 -1.2578 -0.8372
H 3.2502 1.3974 0.2155
C -2.1264 -1.7406 -0.5477
O 1.7052 -0.7104 -0.0054
H 2.6729 0.8846 1.8102
H -0.1864 -1.9179 -1.2894
C -0.4788 0.1439 -0.5749
N -3.9560 -0.2868 0.5675
H 2.5641 2.6044 1.3399
O 1.1882 1.4237 0.4627
C 2.5119 1.5802 0.9915
H -1.1622 0.6683 0.0908
C 0.9208 0.2027 -0.0121
SMILES: COC(=O)C/C=C\C#N

20
C7H10O3
H -0.2789 0.2517 -1.8986
O -2.3656 -1.4109 0.9238
H -3.9540 -2.4408 1.6110
C -0.4839 -0.1986 0.2325
C 3.6090 1.7872 0.0640
O -2.2471 -0.9193 -1.2608
H -3.4726 -2.8703 -0.0545
C 0.2379 0.3538 -0.9527
C 2.2605 1.1497 0.2757
C 1.4400 0.9463 -0.9395
H 1.8554 1.3003 -1.8744
C -1.7784 -0.8680 -0.1519
H -4.3277 -1.3498 0.2473
H 4.2090 1.1670 -0.6029
H 4.1165 1.9060 1.0155
C -3.6136 -2.0599 0.6554
O 1.8755 0.8212 1.3835
H 3.4897 2.7569 -0.4199
H -0.7044 0.5841 0.9605
H 0.1327 -0.9066 0.7861
SMILES: COC(=O)C/C=C\C(C)=O